Calculated interaction energies (isolated molecules, molecules kept rigid in the shapes that they have in contact, zero with the same shapes far apart, from a machine-learned potential, ±0.4 kJ/mol)

CC(=O)OCS and CC#N (acetonitrile), S···N:

distance (Å): interaction energy (kJ/mol)
3.22: -8
3.42: -19
3.62: -21
3.82: -20
4.02: -17
4.32: -13
4.62: -10
5.12: -6
5.62: -3
6.62: -1
7.62: 0
9.62: 0

CF (fluoromethane) and O=CC=O (glyoxal), F···C:

2.41: -6
2.61: -15
2.81: -16
3.01: -16
3.21: -14
3.51: -10
3.81: -8
4.31: -5
4.81: -3
5.81: -1
6.81: -1
8.81: 0

O[C@@H]([SiH3])/C=C/Br and ClC(Cl)Cl (chloroform), Br···H:

2.46: -15
2.66: -22
2.86: -24
3.06: -23
3.26: -21
3.56: -17
3.86: -13
4.36: -8
4.86: -4
5.86: -1
6.86: 0
8.86: 0